Bond dissociation enthalpies (computed, gas phase, 298.15 K, ±0.03 eV):

NCC(c1ccccc1)c1ccncc1:

{"bond": "C-C", "radicals_formed": "[CH2]N + [CH](c1ccccc1)c1ccncc1", "bond_dissociation_enthalpy_ev": 2.836}
{"bond": "C-H", "radicals_formed": "NC[C](c1ccccc1)c1ccncc1 + hydrogen atom, [H]", "bond_dissociation_enthalpy_ev": 3.680}
{"bond": "C-N", "radicals_formed": "amino radical, [NH2] + [CH2]C(c1ccccc1)c1ccncc1", "bond_dissociation_enthalpy_ev": 3.769}
{"bond": "C-C", "radicals_formed": "NC[CH]c1ccccc1 + [c]1ccncc1", "bond_dissociation_enthalpy_ev": 3.935}
{"bond": "C-C", "radicals_formed": "NC[CH]c1ccncc1 + phenyl radical, [c]1ccccc1", "bond_dissociation_enthalpy_ev": 3.960}
{"bond": "C-H", "radicals_formed": "N[CH]C(c1ccccc1)c1ccncc1 + hydrogen atom, [H]", "bond_dissociation_enthalpy_ev": 3.973}
{"bond": "N-H", "radicals_formed": "[NH]CC(c1ccccc1)c1ccncc1 + hydrogen atom, [H]", "bond_dissociation_enthalpy_ev": 4.362}
{"bond": "C-H", "radicals_formed": "NCC(c1c[c]ncc1)c1ccccc1 + hydrogen atom, [H]", "bond_dissociation_enthalpy_ev": 4.641}
{"bond": "C-H", "radicals_formed": "NCC(c1[c]cccc1)c1ccncc1 + hydrogen atom, [H]", "bond_dissociation_enthalpy_ev": 4.840}
{"bond": "C-H", "radicals_formed": "NCC(c1[c]cncc1)c1ccccc1 + hydrogen atom, [H]", "bond_dissociation_enthalpy_ev": 4.860}
{"bond": "C-H", "radicals_formed": "NCC(c1c[c]ccc1)c1ccncc1 + hydrogen atom, [H]", "bond_dissociation_enthalpy_ev": 4.881}
{"bond": "C-H", "radicals_formed": "NCC(c1cc[c]cc1)c1ccncc1 + hydrogen atom, [H]", "bond_dissociation_enthalpy_ev": 4.898}

O=C(O)C(c1ccccc1)C(F)F:

{"bond": "C-C", "radicals_formed": "O=C(O)[CH]c1ccccc1 + F[CH]F", "bond_dissociation_enthalpy_ev": 3.339}
{"bond": "C-C", "radicals_formed": "O=[C]O + FC(F)[CH]c1ccccc1", "bond_dissociation_enthalpy_ev": 3.498}
{"bond": "C-H", "radicals_formed": "O=C(O)[C](c1ccccc1)C(F)F + hydrogen atom, [H]", "bond_dissociation_enthalpy_ev": 3.871}
{"bond": "C-C", "radicals_formed": "O=C(O)[CH]C(F)F + phenyl radical, [c]1ccccc1", "bond_dissociation_enthalpy_ev": 4.296}
{"bond": "C-H", "radicals_formed": "O=C(O)C([C](F)F)c1ccccc1 + hydrogen atom, [H]", "bond_dissociation_enthalpy_ev": 4.482}
{"bond": "C-O", "radicals_formed": "O=[C]C(c1ccccc1)C(F)F + hydroxyl radical, [OH]", "bond_dissociation_enthalpy_ev": 4.783}
{"bond": "O-H", "radicals_formed": "[O]C(=O)C(c1ccccc1)C(F)F + hydrogen atom, [H]", "bond_dissociation_enthalpy_ev": 4.832}
{"bond": "C-H", "radicals_formed": "O=C(O)C(c1c[c]ccc1)C(F)F + hydrogen atom, [H]", "bond_dissociation_enthalpy_ev": 4.898}
{"bond": "C-H", "radicals_formed": "O=C(O)C(c1cc[c]cc1)C(F)F + hydrogen atom, [H]", "bond_dissociation_enthalpy_ev": 4.903}
{"bond": "C-H", "radicals_formed": "O=C(O)C(c1[c]cccc1)C(F)F + hydrogen atom, [H]", "bond_dissociation_enthalpy_ev": 4.914}
{"bond": "C-F", "radicals_formed": "O=C(O)C([CH]F)c1ccccc1 + fluorine atom, [F]", "bond_dissociation_enthalpy_ev": 5.260}

O=C(O)C(c1ccccc1)c1ccc(F)cc1:

{"bond": "C-C", "radicals_formed": "O=[C]O + Fc1ccc([CH]c2ccccc2)cc1", "bond_dissociation_enthalpy_ev": 3.145}
{"bond": "C-H", "radicals_formed": "O=C(O)[C](c1ccccc1)c1ccc(F)cc1 + hydrogen atom, [H]", "bond_dissociation_enthalpy_ev": 3.525}
{"bond": "C-C", "radicals_formed": "O=C(O)[CH]c1ccc(F)cc1 + phenyl radical, [c]1ccccc1", "bond_dissociation_enthalpy_ev": 3.644}
{"bond": "C-C", "radicals_formed": "O=C(O)[CH]c1ccccc1 + Fc1cc[c]cc1", "bond_dissociation_enthalpy_ev": 3.690}
{"bond": "C-O", "radicals_formed": "O=[C]C(c1ccccc1)c1ccc(F)cc1 + hydroxyl radical, [OH]", "bond_dissociation_enthalpy_ev": 4.716}
{"bond": "O-H", "radicals_formed": "[O]C(=O)C(c1ccccc1)c1ccc(F)cc1 + hydrogen atom, [H]", "bond_dissociation_enthalpy_ev": 4.731}
{"bond": "C-H", "radicals_formed": "O=C(O)C(c1c[c]ccc1)c1ccc(F)cc1 + hydrogen atom, [H]", "bond_dissociation_enthalpy_ev": 4.886}
{"bond": "C-H", "radicals_formed": "O=C(O)C(c1[c]cccc1)c1ccc(F)cc1 + hydrogen atom, [H]", "bond_dissociation_enthalpy_ev": 4.889}
{"bond": "C-H", "radicals_formed": "O=C(O)C(c1[c]cc(F)cc1)c1ccccc1 + hydrogen atom, [H]", "bond_dissociation_enthalpy_ev": 4.895}
{"bond": "C-H", "radicals_formed": "O=C(O)C(c1cc[c]cc1)c1ccc(F)cc1 + hydrogen atom, [H]", "bond_dissociation_enthalpy_ev": 4.901}
{"bond": "C-H", "radicals_formed": "O=C(O)C(c1c[c]c(F)cc1)c1ccccc1 + hydrogen atom, [H]", "bond_dissociation_enthalpy_ev": 4.998}
{"bond": "C-F", "radicals_formed": "O=C(O)C(c1cc[c]cc1)c1ccccc1 + fluorine atom, [F]", "bond_dissociation_enthalpy_ev": 5.493}

O=C(O)CCc1ccccc1:

{"bond": "C-C", "radicals_formed": "[CH2]C(=O)O + benzyl radical, [CH2]c1ccccc1", "bond_dissociation_enthalpy_ev": 3.218}
{"bond": "C-H", "radicals_formed": "O=C(O)C[CH]c1ccccc1 + hydrogen atom, [H]", "bond_dissociation_enthalpy_ev": 3.868}
{"bond": "C-C", "radicals_formed": "O=[C]O + [CH2]Cc1ccccc1", "bond_dissociation_enthalpy_ev": 4.060}
{"bond": "C-H", "radicals_formed": "O=C(O)[CH]Cc1ccccc1 + hydrogen atom, [H]", "bond_dissociation_enthalpy_ev": 4.111}
{"bond": "C-C", "radicals_formed": "[CH2]CC(=O)O + phenyl radical, [c]1ccccc1", "bond_dissociation_enthalpy_ev": 4.461}
{"bond": "C-O", "radicals_formed": "O=[C]CCc1ccccc1 + hydroxyl radical, [OH]", "bond_dissociation_enthalpy_ev": 4.740}
{"bond": "O-H", "radicals_formed": "[O]C(=O)CCc1ccccc1 + hydrogen atom, [H]", "bond_dissociation_enthalpy_ev": 4.759}
{"bond": "C-H", "radicals_formed": "O=C(O)CCc1c[c]ccc1 + hydrogen atom, [H]", "bond_dissociation_enthalpy_ev": 4.879}
{"bond": "C-H", "radicals_formed": "O=C(O)CCc1[c]cccc1 + hydrogen atom, [H]", "bond_dissociation_enthalpy_ev": 4.887}
{"bond": "C-H", "radicals_formed": "O=C(O)CCc1cc[c]cc1 + hydrogen atom, [H]", "bond_dissociation_enthalpy_ev": 4.894}

O=CC(OC(F)(F)F)c1ccccc1:

{"bond": "C-C", "radicals_formed": "formyl radical, [CH]=O + FC(F)(F)O[CH]c1ccccc1", "bond_dissociation_enthalpy_ev": 2.951}
{"bond": "C-O", "radicals_formed": "O=C[CH]c1ccccc1 + [O]C(F)(F)F", "bond_dissociation_enthalpy_ev": 3.389}
{"bond": "C-H", "radicals_formed": "O=C[C](OC(F)(F)F)c1ccccc1 + hydrogen atom, [H]", "bond_dissociation_enthalpy_ev": 3.550}
{"bond": "C-H", "radicals_formed": "O=[C]C(OC(F)(F)F)c1ccccc1 + hydrogen atom, [H]", "bond_dissociation_enthalpy_ev": 3.924}
{"bond": "C-C", "radicals_formed": "O=C[CH]OC(F)(F)F + phenyl radical, [c]1ccccc1", "bond_dissociation_enthalpy_ev": 3.980}
{"bond": "C-O", "radicals_formed": "[O]C(C=O)c1ccccc1 + F[C](F)F", "bond_dissociation_enthalpy_ev": 4.436}
{"bond": "C-H", "radicals_formed": "O=CC(OC(F)(F)F)c1c[c]ccc1 + hydrogen atom, [H]", "bond_dissociation_enthalpy_ev": 4.898}
{"bond": "C-H", "radicals_formed": "O=CC(OC(F)(F)F)c1cc[c]cc1 + hydrogen atom, [H]", "bond_dissociation_enthalpy_ev": 4.907}
{"bond": "C-H", "radicals_formed": "O=CC(OC(F)(F)F)c1[c]cccc1 + hydrogen atom, [H]", "bond_dissociation_enthalpy_ev": 4.928}
{"bond": "C-F", "radicals_formed": "O=CC(O[C](F)F)c1ccccc1 + fluorine atom, [F]", "bond_dissociation_enthalpy_ev": 5.544}

O=CC(c1ccccc1)c1ccncc1:

{"bond": "C-C", "radicals_formed": "formyl radical, [CH]=O + [CH](c1ccccc1)c1ccncc1", "bond_dissociation_enthalpy_ev": 2.788}
{"bond": "C-H", "radicals_formed": "O=C[C](c1ccccc1)c1ccncc1 + hydrogen atom, [H]", "bond_dissociation_enthalpy_ev": 3.415}
{"bond": "C-C", "radicals_formed": "O=C[CH]c1ccccc1 + [c]1ccncc1", "bond_dissociation_enthalpy_ev": 3.596}
{"bond": "C-C", "radicals_formed": "O=C[CH]c1ccncc1 + phenyl radical, [c]1ccccc1", "bond_dissociation_enthalpy_ev": 3.697}
{"bond": "C-H", "radicals_formed": "O=[C]C(c1ccccc1)c1ccncc1 + hydrogen atom, [H]", "bond_dissociation_enthalpy_ev": 3.887}
{"bond": "C-H", "radicals_formed": "O=CC(c1c[c]ncc1)c1ccccc1 + hydrogen atom, [H]", "bond_dissociation_enthalpy_ev": 4.661}
{"bond": "C-H", "radicals_formed": "O=CC(c1[c]cccc1)c1ccncc1 + hydrogen atom, [H]", "bond_dissociation_enthalpy_ev": 4.863}
{"bond": "C-H", "radicals_formed": "O=CC(c1c[c]ccc1)c1ccncc1 + hydrogen atom, [H]", "bond_dissociation_enthalpy_ev": 4.895}
{"bond": "C-H", "radicals_formed": "O=CC(c1[c]cncc1)c1ccccc1 + hydrogen atom, [H]", "bond_dissociation_enthalpy_ev": 4.895}
{"bond": "C-H", "radicals_formed": "O=CC(c1cc[c]cc1)c1ccncc1 + hydrogen atom, [H]", "bond_dissociation_enthalpy_ev": 4.906}